## Calculated bonds broken and formed (gas phase, 298.15 K, bond dissociation enthalpies in kJ/mol, ±2 kJ/mol)

CN(C)c1cccc(CN)c1 + hydrogen chloride (Cl) -> NCc1cccc(Cl)c1 + dimethylamine (CNC): ΔH 27 kJ/mol
  broken: C-N in CN(C)c1cccc(CN)c1 395, Cl-H in hydrogen chloride (Cl) 431
  formed: C-Cl in NCc1cccc(Cl)c1 406, N-H in dimethylamine (CNC) 393